## Conformers of COc1cc2ccc([N+](=O)[O-])cc2o1, computed (gas phase, atoms numbered as in the SMILES, hydrogens last, from a machine-learned potential, ±0.004 eV)

conformer: shape | ΔE (eV)
- 1: C1-O2-C3-C4 0°; C7-C8-N9-O10 180° | 0.000
- 2: C1-O2-C3-C4 179°; C7-C8-N9-O10 -179° | 0.054